Calculated conformers (gas phase, atoms numbered as in the SMILES, hydrogens last, machine-learned potential, ±0.1 kcal/mol)

C=C(/C=C/C)CCl:

conformer: shape | ΔE (kcal/mol)
1: C1-C2-C3-C4 -179°; C1-C2-C6-Cl7 -109° | 0.00
2: C1-C2-C3-C4 -180°; C1-C2-C6-Cl7 0° | 0.57
3: C1-C2-C3-C4 36°; C1-C2-C6-Cl7 -119° | 2.20
4: C1-C2-C3-C4 -40°; C1-C2-C6-Cl7 -3° | 2.94

16
C=C(/C=C/C)CCl conformer 1, 0.00 kcal/mol
C 0.265 -1.911 -1.505
C 0.280 -1.089 -0.445
C -0.225 0.278 -0.546
C -0.244 1.176 0.446
C -0.762 2.569 0.298
C 0.857 -1.570 0.848
Cl -0.412 -1.839 2.093
H 0.641 -2.922 -1.438
H -0.128 -1.584 -2.457
H -0.610 0.564 -1.520
H 0.115 0.894 1.429
H -1.120 2.751 -0.713
H 0.016 3.300 0.524
H -1.582 2.753 0.993
H 1.361 -2.521 0.718
H 1.548 -0.848 1.276

16
C=C(/C=C/C)CCl conformer 2, 0.57 kcal/mol
C -0.121 2.127 -1.154
C -0.191 1.156 -0.236
C 0.228 -0.207 -0.569
C 0.208 -1.262 0.255
C 0.650 -2.634 -0.140
C -0.686 1.367 1.166
Cl -1.182 3.035 1.535
H 0.245 1.905 -2.146
H -0.423 3.139 -0.936
H 0.586 -0.346 -1.584
H -0.146 -1.145 1.274
H -0.162 -3.353 -0.027
H 1.469 -2.977 0.493
H 0.985 -2.654 -1.175
H -1.552 0.739 1.360
H 0.090 1.111 1.884

16
C=C(/C=C/C)CCl conformer 3, 2.20 kcal/mol
C 0.461 -2.032 -0.043
C -0.442 -1.053 0.087
C -0.090 0.353 0.327
C 0.981 0.963 -0.188
C 1.339 2.391 0.063
C -1.902 -1.370 0.026
Cl -2.694 -0.526 -1.347
H 0.158 -3.047 -0.259
H 1.517 -1.836 0.072
H -0.781 0.929 0.934
H 1.632 0.400 -0.850
H 0.620 2.866 0.728
H 1.368 2.953 -0.871
H 2.329 2.471 0.514
H -2.077 -2.432 -0.113
H -2.420 -1.028 0.919

16
C=C(/C=C/C)CCl conformer 4, 2.94 kcal/mol
C 1.027 0.788 -1.598
C -0.041 0.788 -0.798
C -0.080 0.068 0.487
C 0.448 -1.142 0.695
C 0.427 -1.854 2.008
C -1.323 1.514 -1.097
Cl -1.312 2.474 -2.593
H 1.019 1.303 -2.546
H 1.931 0.278 -1.298
H -0.598 0.559 1.307
H 0.920 -1.652 -0.138
H -0.057 -1.251 2.774
H 1.440 -2.081 2.342
H -0.102 -2.803 1.930
H -2.145 0.807 -1.186
H -1.556 2.203 -0.287

C=C(/C=C\C)CCl:

1: C1-C2-C3-C4 45°; C1-C2-C6-Cl7 -116° | 0.00
2: C1-C2-C3-C4 -45°; C1-C2-C6-Cl7 -113° | 0.12
3: C1-C2-C3-C4 -48°; C1-C2-C6-Cl7 -3° | 0.62
4: C1-C2-C3-C4 179°; C1-C2-C6-Cl7 6° | 1.67

16
C=C(/C=C\C)CCl conformer 1, 0.00 kcal/mol
C -1.222 -1.085 -0.389
C -0.124 -0.446 -0.809
C 0.212 0.940 -0.453
C 0.139 1.498 0.762
C -0.263 0.832 2.039
C 0.819 -1.128 -1.749
Cl 2.425 -1.377 -0.987
H -1.416 -2.108 -0.679
H -1.954 -0.592 0.234
H 0.597 1.548 -1.264
H 0.432 2.539 0.840
H -1.252 1.164 2.359
H 0.434 1.096 2.833
H -0.285 -0.251 1.940
H 1.003 -0.523 -2.634
H 0.455 -2.107 -2.043

16
C=C(/C=C\C)CCl conformer 2, 0.12 kcal/mol
C -0.358 -0.827 -1.377
C -0.767 0.050 -0.453
C 0.125 1.008 0.220
C 1.336 0.748 0.730
C 2.043 -0.570 0.757
C -2.212 0.099 -0.065
Cl -2.970 1.648 -0.569
H 0.675 -0.867 -1.692
H -1.055 -1.505 -1.851
H -0.273 2.010 0.334
H 1.858 1.576 1.195
H 2.837 -0.606 0.009
H 1.364 -1.397 0.565
H 2.515 -0.721 1.727
H -2.340 0.046 1.013
H -2.777 -0.694 -0.544

16
C=C(/C=C\C)CCl conformer 3, 0.62 kcal/mol
C -1.045 -0.778 -1.019
C 0.227 -0.533 -0.696
C 0.704 -0.424 0.695
C 0.146 0.295 1.678
C -1.065 1.167 1.580
C 1.335 -0.366 -1.698
Cl 0.857 -0.608 -3.394
H -1.784 -0.924 -0.245
H -1.358 -0.859 -2.049
H 1.618 -0.964 0.923
H 0.627 0.257 2.648
H -1.922 0.700 2.069
H -1.337 1.366 0.546
H -0.888 2.114 2.088
H 2.133 -1.079 -1.494
H 1.753 0.636 -1.632

16
C=C(/C=C\C)CCl conformer 4, 1.67 kcal/mol
C -1.973 -0.714 -1.227
C -0.950 -0.324 -0.455
C 0.348 -0.060 -1.089
C 1.528 0.344 -0.589
C 1.937 0.695 0.810
C -1.072 -0.163 1.035
Cl -2.634 -0.690 1.711
H -1.834 -0.815 -2.294
H -2.943 -0.941 -0.817
H 0.333 -0.249 -2.157
H 2.329 0.418 -1.316
H 2.653 1.514 0.787
H 2.438 -0.150 1.288
H 1.112 0.997 1.446
H -0.309 -0.744 1.547
H -0.964 0.880 1.319